# Conformers (computed, isolated molecules, atoms numbered as in the SMILES, hydrogens last, from a machine-learned potential, ±0.4 kJ/mol)

## c1nc(N[C@]23CCCC[C@H]2CC3)co1

conformer: shape | ΔE (kJ/mol)
1: N2-C3-N4-C5 -164°; C3-N4-C5-C6 -79° | 0.00
2: N2-C3-N4-C5 -157°; C3-N4-C5-C6 167°; N4 on C5 axial; C12 on C5 axial; C11 on C10 axial | 4.41
3: N2-C3-N4-C5 -41°; C3-N4-C5-C6 -56°; N4 on C5 axial; C12 on C5 axial; C11 on C10 axial | 8.46

## c1nc(N[C@]23CCCC[C@@H]2CC3)co1

1: N2-C3-N4-C5 162°; C3-N4-C5-C6 -66°; N4 on C5 axial; C12 on C5 equatorial; C11 on C10 equatorial | 0.00
2: N2-C3-N4-C5 -38°; C3-N4-C5-C6 -57°; N4 on C5 axial; C12 on C5 equatorial; C11 on C10 equatorial | 8.06
3: N2-C3-N4-C5 163°; C3-N4-C5-C6 -65° | 16.57
4: N2-C3-N4-C5 -166°; C3-N4-C5-C6 -78° | 17.30